Bond dissociation enthalpies, computed (isolated molecules, 298.15 K, some bonds left out, ±1.9 kJ/mol)

C=CCCC(C)CC

bond	radicals formed	bond dissociation enthalpy (kJ/mol)
C-C	[CH2]C=C (allyl radical) + [CH2]C(C)CC	310
C-H	C=C[CH]CC(C)CC + [H] (hydrogen atom)	356
C-C	C=CCC[CH]C + [CH2]C (ethyl radical)	361
C-C	[CH2]CC=C + C[CH]CC	364
C-C	C=CCC[CH]CC + [CH3] (methyl radical)	366
C-C	[CH2]C(C)CCC=C + [CH3] (methyl radical)	372
C-H	C=CCC[C](C)CC + [H] (hydrogen atom)	405
C-H	C=CCCC(C)[CH]C + [H] (hydrogen atom)	412
C-H	C=CC[CH]C(C)CC + [H] (hydrogen atom)	413
C-C	[CH]=C (vinyl radical) + [CH2]CC(C)CC	419
C-H	[CH2]CC(C)CCC=C + [H] (hydrogen atom)	424
C-H	[CH2]C(CC)CCC=C + [H] (hydrogen atom)	424
C-H	C=[C]CCC(C)CC + [H] (hydrogen atom)	450
C-H	[CH]=CCCC(C)CC + [H] (hydrogen atom)	465

C=CCCC(C)N

bond	radicals formed	bond dissociation enthalpy (kJ/mol)
C-C	[CH2]C=C (allyl radical) + [CH2]C(C)N	315
C-C	[CH2]CC=C + C[CH]N	347
C-C	C=CCC[CH]N + [CH3] (methyl radical)	349
C-H	C=C[CH]CC(C)N + [H] (hydrogen atom)	356
C-N	C=CCC[CH]C + [NH2] (amino radical)	361
C-H	C=CCC[C](C)N + [H] (hydrogen atom)	382
C-C	[CH]=C (vinyl radical) + [CH2]CC(C)N	418
N-H	C=CCCC(C)[NH] + [H] (hydrogen atom)	421
C-H	C=CC[CH]C(C)N + [H] (hydrogen atom)	421
C-H	[CH2]C(N)CCC=C + [H] (hydrogen atom)	427
C-H	C=[C]CCC(C)N + [H] (hydrogen atom)	450
C-H	[CH]=CCCC(C)N + [H] (hydrogen atom)	467

C=CCCC(C)O

bond	radicals formed	bond dissociation enthalpy (kJ/mol)
C-C	[CH2]C=C (allyl radical) + [CH2]C(C)O	316
C-H	C=C[CH]CC(C)O + [H] (hydrogen atom)	352
C-C	C=CCC[CH]O + [CH3] (methyl radical)	362
C-C	[CH2]CC=C + C[CH]O	363
C-H	C=CCC[C](C)O + [H] (hydrogen atom)	395
C-O	C=CCC[CH]C + [OH] (hydroxyl radical)	401
C-H	C=CC[CH]C(C)O + [H] (hydrogen atom)	417
C-C	[CH]=C (vinyl radical) + [CH2]CC(C)O	418
C-H	[CH2]C(O)CCC=C + [H] (hydrogen atom)	429
O-H	C=CCCC(C)[O] + [H] (hydrogen atom)	442
C-H	C=[C]CCC(C)O + [H] (hydrogen atom)	451
C-H	[CH]=CCCC(C)O + [H] (hydrogen atom)	465

C=CCCC(C)OO

bond	radicals formed	bond dissociation enthalpy (kJ/mol)
O-O	C=CCCC(C)[O] + [OH] (hydroxyl radical)	186
C-O	C=CCC[CH]C + [O]O	299
C-C	[CH2]C=C (allyl radical) + [CH2]C(C)OO	316
O-H	C=CCCC(C)O[O] + [H] (hydrogen atom)	353
C-H	C=C[CH]CC(C)OO + [H] (hydrogen atom)	358
C-H	C=CC[CH]C(C)OO + [H] (hydrogen atom)	417
C-C	[CH]=C (vinyl radical) + [CH2]CC(C)OO	420
C-H	[CH2]C(CCC=C)OO + [H] (hydrogen atom)	429
C-H	C=[C]CCC(C)OO + [H] (hydrogen atom)	450
C-H	[CH]=CCCC(C)OO + [H] (hydrogen atom)	466